# Calculated conformers (isolated molecules, atoms numbered as in the SMILES, hydrogens last, machine-learned potential, ±0.1 kcal/mol)

## CP(C)[C@H]1NC(=O)[C@@H]1CN

conformer	shape	energy above the lowest (kcal/mol)
1	C1-P2-C4-N5 59°; C6-C8-C9-N10 -45°; C8-C9-N10-H22 -168°	0.00
2	C1-P2-C4-N5 178°; C6-C8-C9-N10 -45°; C8-C9-N10-H22 72°	0.80
3	C1-P2-C4-N5 -65°; C6-C8-C9-N10 -45°; C8-C9-N10-H22 73°	0.85
4	C1-P2-C4-N5 58°; C6-C8-C9-N10 73°; C8-C9-N10-H22 -60°	0.91
5	C1-P2-C4-N5 -42°; C6-C8-C9-N10 69°; C8-C9-N10-H22 65°	0.93

## O=C(O)c1ccc(CO)cc1O

conformer	shape	energy above the lowest (kcal/mol)
1	O1-C2-O3-H13 0°; O1-C2-C4-C5 -180°; C6-C7-C8-O9 39°; C7-C8-O9-H18 60°; C10-C11-O12-H20 180°; hydrogen bond O12-H···O1 1.75 Å	0.00
2	O1-C2-O3-H13 0°; O1-C2-C4-C5 -180°; C6-C7-C8-O9 25°; C7-C8-O9-H18 -173°; C10-C11-O12-H20 179°; hydrogen bond O12-H···O1 1.75 Å	0.79
3	O1-C2-O3-H13 0°; O1-C2-C4-C5 -1°; C6-C7-C8-O9 -38°; C7-C8-O9-H18 -60°; C10-C11-O12-H20 -179°	3.88
4	O1-C2-O3-H13 0°; O1-C2-C4-C5 1°; C6-C7-C8-O9 25°; C7-C8-O9-H18 -173°; C10-C11-O12-H20 179°	4.69
5	O1-C2-O3-H13 -179°; O1-C2-C4-C5 -178°; C6-C7-C8-O9 -37°; C7-C8-O9-H18 -64°; C10-C11-O12-H20 179°; hydrogen bond O12-H···O1 1.70 Å	5.51